**Conformers, computed (isolated molecules, atoms numbered as in the SMILES, hydrogens last, ±0.1 kcal/mol)**

**NC(=O)[C@]12SC[C@H](S(N)(=O)=O)[C@H]1C[C@](N)([N+](=O)[O-])C[C@H]2/C=N\O**

| conformer | shape | ΔE (kcal/mol) |
| --- | --- | --- |
| 1 | H24-N1-C2-O3 -161°; N1-C2-C4-S5 -32°; C6-C7-S8-N9 -163°; C7-S8-N9-H29 -140°; C13-C14-N15-H34 -179°; C2 on C4 equatorial; S5 on C4 axial; C7 on C12 equatorial; N15 on C14 equatorial; N16 on C14 axial; C21 on C20 equatorial; hydrogen bond N9-H···O3 2.07 Å | 0.00 |
| 2 | H24-N1-C2-O3 7°; N1-C2-C4-S5 -25°; C6-C7-S8-N9 -59°; C7-S8-N9-H29 144°; C13-C14-N15-H34 -57°; C2 on C4 equatorial; S5 on C4 axial; C7 on C12 equatorial; N15 on C14 equatorial; N16 on C14 axial; C21 on C20 equatorial; hydrogen bond N9-H···O3 2.22 Å | 1.38 |
| 3 | H24-N1-C2-O3 -179°; N1-C2-C4-S5 -13°; C6-C7-S8-N9 61°; C7-S8-N9-H29 -122°; C13-C14-N15-H34 -52° | 2.02 |
| 4 | H24-N1-C2-O3 -158°; N1-C2-C4-S5 -31°; C6-C7-S8-N9 -163°; C7-S8-N9-H29 89°; C13-C14-N15-H34 56°; C2 on C4 equatorial; S5 on C4 axial; C7 on C12 equatorial; N15 on C14 equatorial; N16 on C14 axial; C21 on C20 equatorial; hydrogen bond N9-H···O3 2.10 Å | 2.65 |

**NC(=O)[C@]12SC[C@H](S(N)(=O)=O)[C@H]1C[C@@](N)([N+](=O)[O-])C[C@H]2/C=N\O**

| conformer | shape | ΔE (kcal/mol) |
| --- | --- | --- |
| 1 | H24-N1-C2-O3 -158°; N1-C2-C4-S5 -32°; C6-C7-S8-N9 -163°; C7-S8-N9-H29 89°; C13-C14-N15-H34 60°; C2 on C4 equatorial; S5 on C4 axial; C7 on C12 equatorial; N15 on C14 axial; N16 on C14 equatorial; C21 on C20 equatorial; hydrogen bond N9-H···O3 2.08 Å | 0.00 |
| 2 | H24-N1-C2-O3 179°; N1-C2-C4-S5 -27°; C6-C7-S8-N9 -56°; C7-S8-N9-H29 145°; C13-C14-N15-H34 55°; C2 on C4 equatorial; S5 on C4 axial; C7 on C12 equatorial; N15 on C14 axial; N16 on C14 equatorial; C21 on C20 equatorial; hydrogen bond N9-H···O3 2.17 Å | 1.59 |
| 3 | H24-N1-C2-O3 -10°; N1-C2-C4-S5 174°; C6-C7-S8-N9 -61°; C7-S8-N9-H29 113°; C13-C14-N15-H34 59°; C2 on C4 equatorial; S5 on C4 axial; C7 on C12 equatorial; N15 on C14 axial; N16 on C14 equatorial; C21 on C20 equatorial | 6.48 |

**NC(=O)[C@H]1[C@H](F)[C@H](NS(=O)(=O)c2nnon2)C[C@H]1B(O)O**

| conformer | shape | ΔE (kcal/mol) |
| --- | --- | --- |
| 1 | H22-N1-C2-O3 -168°; N1-C2-C4-C5 162°; C5-C7-N8-S9 112°; C7-N8-S9-O10 34°; N8-S9-C12-N13 56°; hydrogen bond N1-H···O21 2.24 Å | 0.00 |
| 2 | H22-N1-C2-O3 -5°; N1-C2-C4-C5 143°; C5-C7-N8-S9 79°; C7-N8-S9-O10 37°; N8-S9-C12-N13 -75° | 0.97 |
| 3 | H22-N1-C2-O3 -5°; N1-C2-C4-C5 80°; C5-C7-N8-S9 155°; C7-N8-S9-O10 -43°; N8-S9-C12-N13 56° | 1.28 |
| 4 | H22-N1-C2-O3 -180°; N1-C2-C4-C5 108°; C5-C7-N8-S9 110°; C7-N8-S9-O10 -180°; N8-S9-C12-N13 66°; hydrogen bond O20-H···O3 1.91 Å | 3.71 |

**NC(=O)[C@H]1[C@H](F)[C@H](NS(=O)(=O)c2nnon2)C[C@@H]1B(O)O**

| conformer | shape | ΔE (kcal/mol) |
| --- | --- | --- |
| 1 | H22-N1-C2-O3 -6°; N1-C2-C4-C5 167°; C5-C7-N8-S9 140°; C7-N8-S9-O10 28°; N8-S9-C12-N13 55°; hydrogen bond N1-H···O20 2.12 Å | 0.00 |
| 2 | H22-N1-C2-O3 -170°; N1-C2-C4-C5 167°; C5-C7-N8-S9 113°; C7-N8-S9-O10 -176°; N8-S9-C12-N13 -55°; hydrogen bond N1-H···O20 2.20 Å | 2.33 |
| 3 | H22-N1-C2-O3 -170°; N1-C2-C4-C5 164°; C5-C7-N8-S9 118°; C7-N8-S9-O10 46°; N8-S9-C12-N13 -54°; hydrogen bond N1-H···O20 2.21 Å | 2.34 |
| 4 | H22-N1-C2-O3 -169°; N1-C2-C4-C5 164°; C5-C7-N8-S9 82°; C7-N8-S9-O10 19°; N8-S9-C12-N13 -40°; hydrogen bond N8-H···O20 2.10 Å | 2.94 |
| 5 | H22-N1-C2-O3 -5°; N1-C2-C4-C5 162°; C5-C7-N8-S9 165°; C7-N8-S9-O10 179°; N8-S9-C12-N13 -64° | 3.16 |

**NC(=O)[C@H]1[C@H](F)[C@@H](NS(=O)(=O)c2nnon2)C[C@H]1B(O)O**

| conformer | shape | ΔE (kcal/mol) |
| --- | --- | --- |
| 1 | H22-N1-C2-O3 180°; N1-C2-C4-C5 46°; C5-C7-N8-S9 -136°; C7-N8-S9-O10 43°; N8-S9-C12-N13 -62°; hydrogen bond N8-H···O21 2.06 Å; hydrogen bond O20-H···O3 1.82 Å | 0.00 |
| 2 | H22-N1-C2-O3 7°; N1-C2-C4-C5 77°; C5-C7-N8-S9 -147°; C7-N8-S9-O10 177°; N8-S9-C12-N13 -61°; hydrogen bond N8-H···O21 2.04 Å | 4.72 |
| 3 | H22-N1-C2-O3 -5°; N1-C2-C4-C5 164°; C5-C7-N8-S9 -158°; C7-N8-S9-O10 -150°; N8-S9-C12-N13 -57°; hydrogen bond N1-H···O21 2.22 Å; hydrogen bond N8-H···O3 2.02 Å | 4.98 |
| 4 | H22-N1-C2-O3 167°; N1-C2-C4-C5 74°; C5-C7-N8-S9 -150°; C7-N8-S9-O10 178°; N8-S9-C12-N13 -58° | 6.47 |

**NC(=O)[C@H]1[C@H](F)[C@@H](NS(=O)(=O)c2nnon2)C[C@@H]1B(O)O**

| conformer | shape | ΔE (kcal/mol) |
| --- | --- | --- |
| 1 | H22-N1-C2-O3 -174°; N1-C2-C4-C5 34°; C5-C7-N8-S9 -88°; C7-N8-S9-O10 -172°; N8-S9-C12-N13 43°; hydrogen bond O20-H···O3 1.81 Å | 0.00 |
| 2 | H22-N1-C2-O3 -4°; N1-C2-C4-C5 34°; C5-C7-N8-S9 -146°; C7-N8-S9-O10 43°; N8-S9-C12-N13 -54°; hydrogen bond O20-H···O3 1.82 Å | 1.26 |
| 3 | H22-N1-C2-O3 -179°; N1-C2-C4-C5 156°; C5-C7-N8-S9 -142°; C7-N8-S9-O10 32°; N8-S9-C12-N13 66°; hydrogen bond N8-H···O3 2.04 Å | 5.24 |
| 4 | H22-N1-C2-O3 -177°; N1-C2-C4-C5 41°; C5-C7-N8-S9 -83°; C7-N8-S9-O10 -32°; N8-S9-C12-N13 -158°; hydrogen bond O20-H···O3 1.83 Å | 5.54 |
| 5 | H22-N1-C2-O3 -7°; N1-C2-C4-C5 162°; C5-C7-N8-S9 -161°; C7-N8-S9-O10 -40°; N8-S9-C12-N13 -69°; hydrogen bond N1-H···O20 2.23 Å | 8.37 |